Distorted molecules: calculated positions (Å), relaxed positions (Å), forces (eV/Å, ±0.009) and work on the way back, half of force times distance (eV); atoms in the order of the SMILES, hydrogens last

**COC(=O)C/C(=N/CS(C)(=O)=O)OC**

atom x y z x0 y0 z0 Fx Fy Fz work
C1 -1.25 0.01 3.68 -1.27 0.02 3.72 -1.43 -0.31 2.44 0.06
O2 -1.61 0.56 2.46 -1.58 0.57 2.44 0.94 1.09 -2.13 0.04
C3 -0.55 1.10 1.74 -0.52 1.05 1.78 1.44 -1.59 3.24 0.13
O4 0.59 1.08 2.19 0.60 1.10 2.23 -1.82 0.30 -0.89 -0.02
C5 -0.92 1.56 0.41 -0.90 1.54 0.41 -0.24 -0.70 -1.48 0.00
C6 -0.77 0.42 -0.59 -0.76 0.42 -0.58 0.89 -1.26 1.83 0.01
N7 -0.35 -0.73 -0.18 -0.37 -0.73 -0.19 -0.59 1.18 -0.55 0.01
C8 -0.08 -1.70 -1.22 -0.08 -1.71 -1.20 -0.03 -0.40 0.34 0.01
S9 1.64 -1.55 -1.73 1.63 -1.52 -1.71 -0.84 5.01 1.30 0.09
C10 2.54 -1.72 -0.22 2.52 -1.72 -0.21 -1.17 0.81 0.54 0.01
O11 1.92 -2.62 -2.58 1.93 -2.62 -2.59 0.81 -2.34 -1.96 0.01
O12 1.82 -0.15 -2.18 1.81 -0.17 -2.16 -0.15 -2.44 0.63 0.03
O13 -1.09 0.64 -1.84 -1.09 0.66 -1.87 -0.36 0.60 -1.33 0.03
C14 -0.89 1.94 -2.39 -0.89 1.97 -2.39 -0.34 1.12 0.88 0.02
H15 -0.84 0.79 4.36 -0.83 0.77 4.37 -0.04 -0.68 -0.53 0.00
H16 -2.23 -0.36 4.14 -2.21 -0.34 4.13 1.45 0.48 -0.70 0.02
H17 -0.57 -0.84 3.61 -0.57 -0.81 3.61 0.08 0.27 -0.22 0.00
H18 -0.28 2.36 0.10 -0.23 2.35 0.14 0.47 0.52 -0.01 0.01
H19 -1.93 1.91 0.39 -1.93 1.91 0.40 -0.76 0.26 0.02 0.00
H20 -0.18 -2.71 -0.79 -0.18 -2.72 -0.80 0.03 0.15 -0.12 0.00
H21 -0.68 -1.65 -2.14 -0.65 -1.62 -2.13 0.27 0.15 0.23 0.01
H22 3.56 -1.56 -0.47 3.56 -1.57 -0.46 0.78 0.12 -0.13 0.00
H23 2.16 -0.99 0.53 2.18 -0.97 0.50 0.31 -0.41 -0.71 0.01
H24 2.37 -2.71 0.16 2.36 -2.73 0.17 0.04 -0.64 0.16 0.01
H25 0.17 2.23 -2.33 0.17 2.23 -2.33 -0.44 -0.26 -0.12 0.00
H26 -1.22 1.89 -3.42 -1.20 1.92 -3.43 0.04 -0.01 0.02 0.00
H27 -1.51 2.73 -1.84 -1.50 2.71 -1.86 0.66 -1.04 -0.75 0.02

Sum of the work: 0.52 eV. Energy above the relaxed shape: 0.55 eV

**C=NCc1ccncc1**

atom x y z x0 y0 z0 Fx Fy Fz work
C1 0.05 0.86 3.01 0.05 0.86 3.01 0.02 0.12 0.01 0.00
N2 0.37 -0.01 2.15 0.37 -0.01 2.15 0.35 -0.14 -0.29 0.00
C3 0.96 0.47 0.92 0.96 0.47 0.92 3.02 -1.28 0.01 0.00
C4 0.24 -0.06 -0.29 0.24 -0.06 -0.29 0.35 -0.09 0.12 0.00
C5 -0.49 -1.24 -0.27 -0.49 -1.24 -0.27 -0.03 -0.03 0.01 0.00
C6 -1.11 -1.67 -1.43 -1.11 -1.67 -1.43 -0.02 0.00 0.02 0.00
N7 -1.05 -1.03 -2.60 -1.05 -1.03 -2.60 0.02 0.02 0.01 0.00
C8 -0.34 0.11 -2.61 -0.34 0.11 -2.61 -0.03 0.00 -0.02 0.00
C9 0.31 0.63 -1.50 0.31 0.63 -1.50 -0.02 0.04 0.00 0.00
H10 -0.39 0.55 3.95 -0.39 0.55 3.95 -0.03 -0.01 -0.02 0.00
H11 0.20 1.94 2.85 0.20 1.94 2.85 0.02 -0.01 0.02 0.00
H12 1.00 1.56 0.88 1.00 1.56 0.88 0.30 -0.10 0.00 0.00
H13 2.30 -0.01 0.88 1.99 0.10 0.89 -4.01 1.46 0.12 0.70
H14 -0.59 -1.80 0.65 -0.59 -1.80 0.65 0.01 -0.01 0.00 0.00
H15 -1.69 -2.59 -1.43 -1.69 -2.59 -1.43 0.01 0.01 0.00 0.00
H16 -0.30 0.63 -3.56 -0.30 0.63 -3.56 0.01 0.00 0.01 0.00
H17 0.85 1.56 -1.58 0.85 1.56 -1.58 0.02 0.00 0.00 0.00

Sum of the work: 0.70 eV. Energy above the relaxed shape: 0.96 eV